Geometry (computed, isolated molecules, Å, at the energy minimum):

CC(C)(COC(F)(F)F)[C@]12COC[C@H]1CCC[C@@](C)(Cl)C2, C15H24ClF3O2:

Rotational constants (GHz): 0.603, 0.147, 0.143

45
CC(C)(COC(F)(F)F)[C@]12COC[C@H]1CCC[C@@](C)(Cl)C2
C -2.4412 0.5486 -0.6923
C -0.9829 0.2727 -1.0814
C -0.9051 -1.1207 -1.7156
C -0.5896 1.3100 -2.1408
O -1.4164 1.0796 -3.3038
C -1.2381 1.9482 -4.2996
F -1.5344 3.2066 -3.9500
F 0.0223 1.9674 -4.7521
F -2.0299 1.6036 -5.3019
C -0.0110 0.3965 0.1599
C 0.1546 1.8853 0.5691
O 1.3698 2.3341 -0.0081
C 2.2598 1.2418 0.1714
C 1.4453 0.0249 -0.2647
C 2.0444 -1.3331 0.0923
C 2.3264 -1.6356 1.5570
C 1.0937 -1.9856 2.3681
C 0.0709 -0.8794 2.5934
C -1.0011 -1.3960 3.5477
Cl 0.9064 0.4633 3.4921
C -0.6510 -0.3891 1.3276
H -3.0457 0.6380 -1.5928
H -2.8579 -0.2608 -0.0961
H -2.5419 1.4759 -0.1267
H -1.6475 -1.2100 -2.5055
H 0.0713 -1.3145 -2.1587
H -1.1062 -1.9011 -0.9828
H -0.7666 2.3246 -1.7920
H 0.4502 1.2222 -2.4432
H -0.6464 2.5298 0.2144
H 0.2050 1.9736 1.6533
H 2.5648 1.1767 1.2198
H 3.1374 1.4138 -0.4485
H 1.4646 0.0504 -1.3533
H 2.9872 -1.4051 -0.4570
H 1.4056 -2.1223 -0.3139
H 2.8562 -0.8094 2.0323
H 2.9998 -2.4937 1.6000
H 1.4010 -2.3478 3.3507
H 0.5614 -2.8089 1.8783
H -1.5352 -2.2251 3.0806
H -1.7153 -0.6117 3.7895
H -0.5462 -1.7496 4.4706
H -1.0992 -1.3050 0.9334
H -1.4889 0.2169 1.6791

CC(C)(COC(F)(F)F)[C@]12COC[C@@H]1CCC[C@@](C)(Cl)C2, C15H24ClF3O2:

Rotational constants (GHz): 0.574, 0.156, 0.152

45
CC(C)(COC(F)(F)F)[C@]12COC[C@@H]1CCC[C@@](C)(Cl)C2
C 1.9741 -1.3885 1.0429
C 0.7980 -0.4039 0.9217
C -0.4368 -1.1022 1.5138
C 1.1111 0.8009 1.8098
O 1.3510 0.3043 3.1478
C 1.7337 1.2304 4.0267
F 2.9023 1.7997 3.7079
F 1.8662 0.6553 5.2105
F 0.8469 2.2294 4.1460
C 0.6109 0.0320 -0.5916
C 1.9395 0.5355 -1.1921
O 2.1156 1.8684 -0.7380
C 0.8207 2.4605 -0.6442
C -0.1885 1.3326 -0.8836
C -1.5652 1.5599 -0.2799
C -2.6504 0.8082 -1.0449
C -2.4599 -0.6958 -1.2316
C -1.2823 -1.2173 -2.0649
C -1.5635 -2.6672 -2.4447
Cl -1.2382 -0.3143 -3.6517
C 0.1150 -1.1810 -1.4194
H 2.9353 -0.8848 0.9545
H 1.9255 -2.1665 0.2816
H 1.9502 -1.8712 2.0173
H -0.2341 -1.3524 2.5529
H -0.6620 -2.0337 0.9976
H -1.3246 -0.4770 1.4919
H 1.9989 1.3253 1.4664
H 0.2682 1.4867 1.8595
H 1.8497 0.5180 -2.2845
H 2.8202 -0.0341 -0.9105
H 0.7232 2.9278 0.3371
H 0.7130 3.2413 -1.4001
H -0.3375 1.3099 -1.9643
H -1.7933 2.6277 -0.3447
H -1.5880 1.3163 0.7809
H -3.6087 0.9526 -0.5421
H -2.7494 1.2608 -2.0329
H -2.4002 -1.1964 -0.2634
H -3.3644 -1.0725 -1.7143
H -0.7340 -3.0835 -3.0139
H -2.4682 -2.7382 -3.0443
H -1.6960 -3.2579 -1.5364
H 0.8195 -1.3719 -2.2317
H 0.1566 -2.0733 -0.7971

C[C@@]1(Cl)CO[C@@H](C(=O)O)[C@]1(C)Oc1nnon1, C8H10ClN3O5:

Rotational constants (GHz): 0.658, 0.354, 0.280

27
C[C@@]1(Cl)CO[C@@H](C(=O)O)[C@]1(C)Oc1nnon1
C 1.8129 -0.0306 1.4573
C 0.6459 0.7411 0.8739
Cl -0.3672 1.3554 2.2261
C 1.1246 1.9329 0.0574
O 0.0587 2.2990 -0.8168
C -0.9147 1.2657 -0.8573
C -1.3307 1.0016 -2.2998
O -2.1682 0.1956 -2.5858
O -0.6794 1.7310 -3.2116
C -0.2886 0.0383 -0.1565
C 0.4723 -0.8594 -1.1178
O -1.4191 -0.6311 0.4119
C -1.2929 -1.7648 1.0695
N -2.4405 -2.3695 1.5456
N -2.0789 -3.4127 2.1364
O -0.6992 -3.5126 2.0586
N -0.2200 -2.4350 1.3648
H 2.4316 -0.4411 0.6609
H 2.4212 0.6524 2.0483
H 1.4766 -0.8415 2.0930
H 2.0011 1.6492 -0.5310
H 1.3732 2.7800 0.6908
H -1.8053 1.5580 -0.2996
H -0.0798 2.3165 -2.7232
H -0.2255 -1.2815 -1.8376
H 1.2125 -0.2726 -1.6618
H 0.9794 -1.6642 -0.5957

C[C@]1(Cl)CO[C@](C)(N)[C@@H](O)[C@H]1[N+](=O)[O-], C7H13ClN2O4:

Rotational constants (GHz): 0.875, 0.561, 0.503

27
C[C@]1(Cl)CO[C@](C)(N)[C@@H](O)[C@H]1[N+](=O)[O-]
C -1.4139 2.4939 -0.0543
C -0.2966 1.4833 0.1455
Cl 0.9384 2.2406 1.2046
C 0.3252 1.1505 -1.2103
O 1.2845 0.1208 -1.1644
C 0.8028 -1.1242 -0.6931
C 2.0017 -2.0500 -0.7168
N -0.2984 -1.5560 -1.5500
C 0.2467 -0.9759 0.7354
O 1.3319 -0.7913 1.5967
C -0.7916 0.1527 0.7225
N -1.4319 0.3458 2.0678
O -2.5925 0.7183 2.0763
O -0.7642 0.1337 3.0738
H -1.0140 3.3680 -0.5654
H -2.2102 2.0592 -0.6585
H -1.8331 2.8116 0.8959
H -0.4916 0.8871 -1.8879
H 0.8400 2.0304 -1.5877
H 2.3418 -2.1547 -1.7460
H 2.8044 -1.6457 -0.1089
H 1.7244 -3.0305 -0.3308
H -0.6316 -2.4642 -1.2506
H 0.0551 -1.6711 -2.4926
H -0.2915 -1.9017 0.9843
H 0.9776 -0.4652 2.4307
H -1.6133 -0.1654 0.0837

C[C@@]1(Cl)CO[C@](C)(N)[C@@H](O)[C@H]1[N+](=O)[O-], C7H13ClN2O4:

Rotational constants (GHz): 0.880, 0.558, 0.456

27
C[C@@]1(Cl)CO[C@](C)(N)[C@@H](O)[C@H]1[N+](=O)[O-]
C -1.5425 -0.9437 1.6280
C -0.6123 -1.3991 0.5200
Cl -0.4679 -3.1918 0.6009
C -1.1796 -1.0722 -0.8640
O -1.1920 0.3264 -1.0830
C 0.0874 0.9366 -1.1074
C -0.1794 2.4129 -1.3211
N 0.8803 0.3175 -2.1628
C 0.8275 0.6919 0.2217
O 0.2319 1.4848 1.2124
C 0.8041 -0.8171 0.5095
N 1.5631 -1.1229 1.7663
O 1.2641 -0.4984 2.7859
O 2.4359 -1.9649 1.7069
H -1.7363 0.1205 1.5228
H -2.4779 -1.4927 1.5378
H -1.1186 -1.1368 2.6097
H -2.2153 -1.3996 -0.9153
H -0.5949 -1.5854 -1.6273
H -0.8118 2.8070 -0.5318
H 0.7597 2.9654 -1.3299
H -0.6765 2.5403 -2.2814
H 0.4141 0.4702 -3.0492
H 1.7865 0.7647 -2.2253
H 1.8783 0.9795 0.0809
H 0.5049 1.1270 2.0662
H 1.3672 -1.3200 -0.2708

C[C@]1(Cl)CS[C@H](Cl)[C@]2(Cl)C[C@]12[C@@H](O)[C@H](O)C(F)(F)C(F)(F)F, C11H12Cl3F5O2S:

Rotational constants (GHz): 0.355, 0.137, 0.126

34
C[C@]1(Cl)CS[C@H](Cl)[C@]2(Cl)C[C@]12[C@@H](O)[C@H](O)C(F)(F)C(F)(F)F
C -1.1561 -1.4877 -1.3533
C -0.2845 -0.2751 -1.6385
Cl -1.4593 1.0936 -1.9978
C 0.4466 -0.4235 -2.9688
S 1.7769 -1.6282 -2.8834
C 2.8347 -0.5733 -1.8812
Cl 4.2779 -1.5403 -1.4897
C 2.1778 -0.0804 -0.6141
Cl 3.2436 1.0826 0.1696
C 1.4187 -1.0447 0.2237
C 0.6548 0.0806 -0.4566
C 0.2612 1.1846 0.5222
O 0.3365 2.4820 -0.0473
C -1.1069 1.0334 1.2405
O -1.4432 2.2600 1.8324
C -1.0687 0.0043 2.3659
F -0.9919 -1.2415 1.8329
F 0.0031 0.1689 3.1662
C -2.3221 -0.0005 3.2714
F -2.3219 -1.1026 4.0158
F -3.4169 -0.0111 2.5122
F -2.3629 1.0415 4.0772
H -1.8541 -1.6358 -2.1751
H -0.5294 -2.3729 -1.2639
H -1.7161 -1.3671 -0.4315
H 0.8577 0.5347 -3.2868
H -0.2543 -0.7627 -3.7296
H 3.1789 0.2707 -2.4755
H 1.3278 -2.0449 -0.1737
H 1.5324 -0.9782 1.2951
H 1.0140 1.2018 1.3061
H -0.2008 2.4874 -0.8473
H -1.8901 0.7123 0.5513
H -0.9633 2.9323 1.3315